Computed conformers (gas phase, atoms numbered as in the SMILES, hydrogens last, ±0.1 kcal/mol)

**C=C(C)C[P@@H]OC(C)=O**

| conformer | shape | relative energy (kcal/mol) |
| --- | --- | --- |
| 1 | C1-C2-C4-P5 108°; C2-C4-P5-O6 -30°; C4-P5-O6-C7 -73°; P5-O6-C7-C8 -178° | 0.00 |
| 2 | C1-C2-C4-P5 100°; C2-C4-P5-O6 -48°; C4-P5-O6-C7 84°; P5-O6-C7-C8 -171° | 0.55 |
| 3 | C1-C2-C4-P5 -109°; C2-C4-P5-O6 60°; C4-P5-O6-C7 57°; P5-O6-C7-C8 -174° | 0.92 |
| 4 | C1-C2-C4-P5 93°; C2-C4-P5-O6 -172°; C4-P5-O6-C7 -80°; P5-O6-C7-C8 -172° | 1.26 |
| 5 | C1-C2-C4-P5 88°; C2-C4-P5-O6 -179°; C4-P5-O6-C7 62°; P5-O6-C7-C8 178° | 1.38 |

**CCNc1cccc(OC(C)=O)c1**

| conformer | shape | relative energy (kcal/mol) |
| --- | --- | --- |
| 1 | C1-C2-N3-C4 172°; C2-N3-C4-C5 -163°; C7-C8-O9-C10 122°; C8-O9-C10-C11 -180° | 0.00 |
| 2 | C1-C2-N3-C4 -173°; C2-N3-C4-C5 -18°; C7-C8-O9-C10 120°; C8-O9-C10-C11 -179° | 0.14 |
| 3 | C1-C2-N3-C4 -173°; C2-N3-C4-C5 163°; C7-C8-O9-C10 -82°; C8-O9-C10-C11 180° | 0.19 |
| 4 | C1-C2-N3-C4 -172°; C2-N3-C4-C5 -18°; C7-C8-O9-C10 79°; C8-O9-C10-C11 -179° | 0.31 |
| 5 | C1-C2-N3-C4 172°; C2-N3-C4-C5 -164°; C7-C8-O9-C10 -63°; C8-O9-C10-C11 180° | 0.32 |